Bonds broken and formed, computed (gas phase, 298.15 K, bond dissociation enthalpies in kcal/mol, ±0.5 kcal/mol)

Cc1nc(CN)c(N)o1 + S → NS + Cc1nc(CN)co1
Broken: N-C in Cc1nc(CN)c(N)o1 113.0, S-H in S 90.9
Formed: N-S in NS 66.6, C-H in Cc1nc(CN)co1 121.2
ΔH = 203.9 - 187.8 = 16.1 kcal/mol

C1=CC=CCC=C1 + BrBr → BrC1C=CC=CC=C1 + Br
Broken: C-H in C1=CC=CCC=C1 74.4, Br-Br in BrBr 46.0
Formed: C-Br in BrC1C=CC=CC=C1 45.0, H-Br in Br 87.2
ΔH = 120.4 - 132.2 = -11.8 kcal/mol

CCc1ccnc(C(C)=O)c1 + ClCl → CC(=O)c1cc(CCCl)ccn1 + Cl
Broken: C-H in CCc1ccnc(C(C)=O)c1 102.0, Cl-Cl in ClCl 57.8
Formed: C-Cl in CC(=O)c1cc(CCCl)ccn1 84.9, H-Cl in Cl 103.0
ΔH = 159.8 - 187.9 = -28.1 kcal/mol